## Calculated conformers of C=C[C@H](C[C@H](C=C)C(N)=O)[S@@](C)=O (gas phase, atoms numbered as in the SMILES, hydrogens last, from a machine-learned potential, ±0.1 kcal/mol)

conformer	shape	ΔE (kcal/mol)
1	C1-C2-C3-C4 -121°; C2-C3-C4-C5 -74°; C3-C4-C5-C6 -173°; C4-C5-C6-C7 113°; C4-C5-C8-N9 -115°; hydrogen bond N9-H···O13 2.04 Å	0.00
2	C1-C2-C3-C4 -2°; C2-C3-C4-C5 93°; C3-C4-C5-C6 -171°; C4-C5-C6-C7 -2°; C4-C5-C8-N9 18°; hydrogen bond N9-H···O13 2.04 Å	0.96
3	C1-C2-C3-C4 -140°; C2-C3-C4-C5 98°; C3-C4-C5-C6 -173°; C4-C5-C6-C7 -124°; C4-C5-C8-N9 27°; hydrogen bond N9-H···O13 2.03 Å	1.46
4	C1-C2-C3-C4 -149°; C2-C3-C4-C5 174°; C3-C4-C5-C6 -65°; C4-C5-C6-C7 114°; C4-C5-C8-N9 160°	2.08
5	C1-C2-C3-C4 -141°; C2-C3-C4-C5 -179°; C3-C4-C5-C6 -140°; C4-C5-C6-C7 120°; C4-C5-C8-N9 -129°; hydrogen bond N9-H···O13 2.09 Å	2.20